# Proton affinities, calculated (isolated molecules, 298.15 K, machine-learned potential, ±1.9 kJ/mol)

## O=CC1CNCN1

{"ion_formed": "O=CC1CNC[NH2+]1", "atom": "N", "proton_affinity_kj_per_mol": 929.8}
{"ion_formed": "O=CC1C[NH2+]CN1", "atom": "N", "proton_affinity_kj_per_mol": 923.7}

## O=CC1CNCO1

{"ion_formed": "O=CC1C[NH2+]CO1", "atom": "N", "proton_affinity_kj_per_mol": 894.3}
{"ion_formed": "[OH+]=CC1CNCO1", "atom": "O", "proton_affinity_kj_per_mol": 812.6}

## O=CC1SCC1(O)NO

{"ion_formed": "O=CC1SCC1(O)[NH2+]O", "atom": "N", "proton_affinity_kj_per_mol": 874.9}
{"ion_formed": "ONC1(O)CSC1C=[OH+]", "atom": "O", "proton_affinity_kj_per_mol": 838.2}
{"ion_formed": "O=CC1[SH+]CC1(O)NO", "atom": "S", "proton_affinity_kj_per_mol": 814.8}

## O=CCc1ccccn1

{"ion_formed": "O=CCc1cccc[nH+]1", "atom": "N", "proton_affinity_kj_per_mol": 954.7}